**Isomers (computed, gas phase, 298.15 K)**

C6H9F3O3S (±0.2 kcal/mol)

{"isomer": "CS(=O)(=O)[C@@H]1OCC[C@H]1C(F)(F)F", "relative_enthalpy_kcal_per_mol": 0.0}
{"isomer": "CS(=O)(=O)[C@@H]1OCC[C@@H]1C(F)(F)F", "relative_enthalpy_kcal_per_mol": 5.4}

C11H15N (±0.2 kcal/mol)

{"isomer": "C/C(=C/N(C)C)c1ccccc1", "relative_enthalpy_kcal_per_mol": 0.0}
{"isomer": "C/C(=C\\N(C)C)c1ccccc1", "relative_enthalpy_kcal_per_mol": 1.9}

C9H11ClO2 (±0.5 kcal/mol)

{"isomer": "CCC(O)(O)c1ccc(Cl)cc1", "relative_enthalpy_kcal_per_mol": 0.0}
{"isomer": "OC[C@@H](O)Cc1ccc(Cl)cc1", "relative_enthalpy_kcal_per_mol": 10.1}
{"isomer": "CO[C@@](C)(O)c1ccc(Cl)cc1", "relative_enthalpy_kcal_per_mol": 11.0}
{"isomer": "OCC[C@@H](O)c1ccc(Cl)cc1", "relative_enthalpy_kcal_per_mol": 11.5}
{"isomer": "CO[C@@H](O)Cc1ccc(Cl)cc1", "relative_enthalpy_kcal_per_mol": 13.3}
{"isomer": "OCC(CO)c1ccc(Cl)cc1", "relative_enthalpy_kcal_per_mol": 14.0}
{"isomer": "OCC[C@@H](Cl)Oc1ccccc1", "relative_enthalpy_kcal_per_mol": 16.7}
{"isomer": "OC[C@@H](Cl)COc1ccccc1", "relative_enthalpy_kcal_per_mol": 18.6}
{"isomer": "COc1ccc([C@@H](Cl)CO)cc1", "relative_enthalpy_kcal_per_mol": 18.9}
{"isomer": "CC(=O)CC[C@@H](Cl)c1ccco1", "relative_enthalpy_kcal_per_mol": 20.1}
{"isomer": "COc1ccc(CCl)c(OC)c1", "relative_enthalpy_kcal_per_mol": 26.8}
{"isomer": "COC(=O)/C=C/C=C/C=C/CCl", "relative_enthalpy_kcal_per_mol": 33.8}

C10H11ClS (±0.5 kcal/mol)

{"isomer": "CSc1cccc(/C=C/CCl)c1", "relative_enthalpy_kcal_per_mol": 0.0}
{"isomer": "CSc1cccc(C2CC2)c1Cl", "relative_enthalpy_kcal_per_mol": 10.3}

C6H5N3O2 (±0.5 kcal/mol)

{"isomer": "COC(=O)c1cc(C#N)n[nH]1", "relative_enthalpy_kcal_per_mol": 0.0}
{"isomer": "CC(=O)Nc1cc(C#N)no1", "relative_enthalpy_kcal_per_mol": 18.1}
{"isomer": "[N-]=[N+]=NC(=O)Cc1ccco1", "relative_enthalpy_kcal_per_mol": 34.9}
{"isomer": "C#Cc1nnc(NC(C)=O)o1", "relative_enthalpy_kcal_per_mol": 37.9}
{"isomer": "ONc1ccc2nnoc2c1", "relative_enthalpy_kcal_per_mol": 57.8}
{"isomer": "C=Cc1cnc([N+](=O)[O-])nc1", "relative_enthalpy_kcal_per_mol": 70.7}
{"isomer": "C=Cc1cnc([N+](=O)[O-])cn1", "relative_enthalpy_kcal_per_mol": 70.8}
{"isomer": "CC#Cc1cc([N+](=O)[O-])n[nH]1", "relative_enthalpy_kcal_per_mol": 97.6}

C11H20N2OS (±0.2 kcal/mol)

{"isomer": "C[C@@H]([C@@H]1CCSC1)[C@@]1(/C=N/O)CCCN1", "relative_enthalpy_kcal_per_mol": 0.0}
{"isomer": "C[C@@H]([C@@H]1CCSC1)[C@]1(/C=N/O)CCCN1", "relative_enthalpy_kcal_per_mol": 0.2}
{"isomer": "C[C@@H]([C@H]1CCSC1)[C@@]1(/C=N/O)CCCN1", "relative_enthalpy_kcal_per_mol": 0.5}
{"isomer": "C[C@@H]([C@@H]1CCSC1)[C@]1(/C=N\\O)CCCN1", "relative_enthalpy_kcal_per_mol": 2.3}

C8H18N2O2 (±0.2 kcal/mol)

{"isomer": "CC[C@@H]1C[C@H](NN)C[C@H](CO)O1", "relative_enthalpy_kcal_per_mol": 0.0}
{"isomer": "CC[C@@H]1C[C@@H](NN)C[C@H](CO)O1", "relative_enthalpy_kcal_per_mol": 0.5}
{"isomer": "CC[C@@H]1C[C@@H](NN)C[C@@H](CO)O1", "relative_enthalpy_kcal_per_mol": 2.1}
{"isomer": "CC[C@@H]1C[C@H](NN)C[C@@H](CO)O1", "relative_enthalpy_kcal_per_mol": 2.5}

C13H19N3 (±0.3 kcal/mol)

{"isomer": "C(=N\\c1cn[nH]c1)/[C@@H]1CCC[C@@H]2CCC[C@@H]21", "relative_enthalpy_kcal_per_mol": 0.0}
{"isomer": "C(=N/c1cn[nH]c1)/[C@@H]1CCC[C@@H]2CCC[C@H]21", "relative_enthalpy_kcal_per_mol": 1.7}
{"isomer": "C(=N/c1cn[nH]c1)/[C@@H]1CCC[C@@H]2CCC[C@@H]21", "relative_enthalpy_kcal_per_mol": 3.1}
{"isomer": "C(=N/c1cn[nH]c1)/[C@@H]1CCC[C@H]2CCC[C@H]21", "relative_enthalpy_kcal_per_mol": 4.4}